Geometry, computed (isolated molecules, Å, at the energy minimum)

29
C12H11NO4S
H 3.3515 0.9649 -1.9083
C -2.0586 -1.6831 1.1760
C -1.9409 0.6452 1.8240
C 2.3571 0.5844 1.0213
C -2.6691 -0.5383 1.6910
O 1.2476 1.2935 -3.2009
O 3.3329 0.8993 0.1414
O 2.3191 1.0138 2.1328
N -5.1628 -0.6284 2.3959
C -0.7293 -1.6264 0.7862
C -0.6122 0.6929 1.4262
H -0.0566 1.6121 1.5224
O 0.6310 2.2108 -0.9736
H 1.8601 -1.3977 0.5993
H 1.5060 -1.0851 -1.7346
H -2.6220 -2.6005 1.0894
H -1.4639 1.2228 -2.6778
S 0.6870 1.1124 -1.8933
C 3.1205 0.2564 -1.1190
H -0.2535 -2.5153 0.3916
H -2.4179 1.5229 2.2349
H -1.4130 0.2941 -1.1513
C -0.9369 0.4565 -2.1125
C -0.0006 -0.4402 0.8902
C 1.4112 -0.4229 0.3750
C 1.6537 -0.1962 -1.1238
H -0.8754 -0.4583 -2.6958
H 3.7828 -0.6057 -1.1928
C -4.0477 -0.5843 2.0863
SMILES: CS(=O)(=O)[C@H]1COC(=O)[C@H]1c1ccc(C#N)cc1

36
C13H17N5S
H 2.3816 0.7321 -1.4500
H 0.7268 -1.9441 0.4294
H -0.4845 0.1459 -2.3480
C 1.5626 -0.6030 1.7752
H -4.5709 1.0947 -3.5110
C 0.5908 0.0088 -0.5093
N -3.4494 -0.2373 -2.3374
C 0.0093 -0.6385 -1.7681
H -2.7813 1.1780 0.6191
H 2.5834 2.8480 -0.1884
H -1.7692 -1.2311 0.4112
N 1.0404 -1.3273 2.7483
N 2.2358 -0.0274 4.3429
H 0.8334 -1.0058 -2.3873
C -2.1359 -1.4166 -0.5996
H -2.8182 -2.2663 -0.5387
H 0.9909 1.7982 -1.6120
H 1.1661 2.4320 0.7683
C 2.0224 2.0121 0.2263
H -0.2350 0.4374 0.0697
H 0.9676 -1.5575 4.8074
C -0.9835 -1.7762 -1.5401
C 2.3872 0.4977 2.1132
C -4.0622 0.8827 -2.5839
C -2.8990 -0.2206 -1.0736
N 2.9354 1.3288 1.1495
C 1.3919 -0.9827 3.9975
C 1.5225 1.1456 -0.9148
C -3.1068 0.9359 -0.3784
H -0.4761 -2.6590 -1.1489
H 2.2675 -1.2678 -0.1041
H 3.5413 1.9881 1.6201
S -4.0196 2.0399 -1.3148
N 2.7316 0.7423 3.3711
H -1.4038 -2.0607 -2.5051
C 1.3071 -1.0262 0.3643
SMILES: c1nnc2c(n1)C[C@H](CCCc1cscn1)CCN2